Reaction thermochemistry (computed, gas phase, 298.15 K, from a machine-learned potential, ±0.6 kcal/mol)

reaction: ΔH (kcal/mol); ΔG (kcal/mol)
- COC(=O)C1OC1C + water, O ⇌ COC(=O)C(O)C(C)O: -25.1; -13.9
- COCC1OC1C#N + chlorine, ClCl ⇌ COCC1OC1(Cl)C#N + hydrogen chloride, Cl: -25.6; -25.2
- COCC1OC1OC + chlorine, ClCl ⇌ COC(Cl)C1OC1OC + hydrogen chloride, Cl: -33.3; -32.8
- COCC1OC1S(C)=O + chlorine, ClCl ⇌ CS(=O)C1OC1COCCl + hydrogen chloride, Cl: -31.4; -30.6